Effects of one substituent (computed, isolated molecules, 298.15 K, from a machine-learned potential, ±2 kJ/mol)

Addition of methanol to the carbonyl group with CO:

{"substituent": "isopropyl", "molecule": "C=CC(=O)CC(C)C", "product": "C=CC(O)(CC(C)C)OC", "reaction_enthalpy_kj_per_mol": -22.1}
{"substituent": "ethyl", "molecule": "C=CC(=O)CCC", "product": "C=CC(O)(CCC)OC", "reaction_enthalpy_kj_per_mol": -28.9}
{"substituent": "dimethylamino", "molecule": "C=CC(=O)CN(C)C", "product": "C=CC(O)(CN(C)C)OC", "reaction_enthalpy_kj_per_mol": -44.0}
{"substituent": "silyl", "molecule": "C=CC(=O)C[SiH3]", "product": "C=CC(O)(C[SiH3])OC", "reaction_enthalpy_kj_per_mol": -24.1}
{"substituent": "4-methoxyphenyl", "molecule": "C=CC(=O)Cc1ccc(OC)cc1", "product": "C=CC(O)(Cc1ccc(OC)cc1)OC", "reaction_enthalpy_kj_per_mol": -29.6}
{"substituent": "2-furyl", "molecule": "C=CC(=O)Cc1ccco1", "product": "C=CC(O)(Cc1ccco1)OC", "reaction_enthalpy_kj_per_mol": -35.9}
{"substituent": "aminomethyl", "molecule": "C=CC(=O)CCN", "product": "C=CC(O)(CCN)OC", "reaction_enthalpy_kj_per_mol": -42.2}
{"substituent": "tert-butyl", "molecule": "C=CC(=O)CC(C)(C)C", "product": "C=CC(O)(CC(C)(C)C)OC", "reaction_enthalpy_kj_per_mol": -18.7}
{"substituent": "4-methylphenyl", "molecule": "C=CC(=O)Cc1ccc(C)cc1", "product": "C=CC(O)(Cc1ccc(C)cc1)OC", "reaction_enthalpy_kj_per_mol": -38.4}
{"substituent": "4-aminophenyl", "molecule": "C=CC(=O)Cc1ccc(N)cc1", "product": "C=CC(O)(Cc1ccc(N)cc1)OC", "reaction_enthalpy_kj_per_mol": -38.9}
{"substituent": "methyl", "molecule": "C=CC(=O)CC", "product": "C=CC(O)(CC)OC", "reaction_enthalpy_kj_per_mol": -28.9}
{"substituent": "dihydroxyboryl", "molecule": "C=CC(=O)CB(O)O", "product": "C=CC(O)(CB(O)O)OC", "reaction_enthalpy_kj_per_mol": -19.6}
{"substituent": "fluoromethyl", "molecule": "C=CC(=O)CCF", "product": "C=CC(O)(CCF)OC", "reaction_enthalpy_kj_per_mol": -37.6}
{"substituent": "methoxy", "molecule": "C=CC(=O)COC", "product": "C=CC(O)(COC)OC", "reaction_enthalpy_kj_per_mol": -40.6}
{"substituent": "H", "molecule": "C=CC(C)=O", "product": "C=CC(C)(O)OC", "reaction_enthalpy_kj_per_mol": -29.3}
{"substituent": "phenoxy", "molecule": "C=CC(=O)COc1ccccc1", "product": "C=CC(O)(COc1ccccc1)OC", "reaction_enthalpy_kj_per_mol": -39.0}
{"substituent": "hydroxy", "molecule": "C=CC(=O)CO", "product": "C=CC(O)(CO)OC", "reaction_enthalpy_kj_per_mol": -37.4}
{"substituent": "isopropenyl", "molecule": "C=CC(=O)CC(=C)C", "product": "C=CC(O)(CC(=C)C)OC", "reaction_enthalpy_kj_per_mol": -35.2}
{"substituent": "oxiranyl", "molecule": "C=CC(=O)CC1CO1", "product": "C=CC(O)(CC1CO1)OC", "reaction_enthalpy_kj_per_mol": -43.3}
{"substituent": "cyanomethyl", "molecule": "C=CC(=O)CCC#N", "product": "C=CC(O)(CCC#N)OC", "reaction_enthalpy_kj_per_mol": -33.2}
{"substituent": "fluoro", "molecule": "C=CC(=O)CF", "product": "C=CC(O)(CF)OC", "reaction_enthalpy_kj_per_mol": -35.2}
{"substituent": "4-chlorophenyl", "molecule": "C=CC(=O)Cc1ccc(Cl)cc1", "product": "C=CC(O)(Cc1ccc(Cl)cc1)OC", "reaction_enthalpy_kj_per_mol": -39.3}
{"substituent": "methylthio", "molecule": "C=CC(=O)CSC", "product": "C=CC(O)(CSC)OC", "reaction_enthalpy_kj_per_mol": -39.6}

Bond dissociation enthalpy:

{"substituent": "phenoxy", "molecule": "OB(O)OCOc1ccccc1", "product": "OB(O)O[CH]Oc1ccccc1 + [H]", "bond_dissociation_enthalpy_kj_per_mol": 410.3}
{"substituent": "ethyl", "molecule": "CCCOB(O)O", "product": "CC[CH]OB(O)O + [H]", "bond_dissociation_enthalpy_kj_per_mol": 404.4}
{"substituent": "4-methoxyphenyl", "molecule": "COc1ccc(COB(O)O)cc1", "product": "COc1ccc([CH]OB(O)O)cc1 + [H]", "bond_dissociation_enthalpy_kj_per_mol": 354.0}
{"substituent": "silyl", "molecule": "OB(O)OC[SiH3]", "product": "OB(O)O[CH][SiH3] + [H]", "bond_dissociation_enthalpy_kj_per_mol": 383.5}
{"substituent": "isopropyl", "molecule": "CC(C)COB(O)O", "product": "CC(C)[CH]OB(O)O + [H]", "bond_dissociation_enthalpy_kj_per_mol": 405.3}
{"substituent": "hydroxy", "molecule": "OCOB(O)O", "product": "O[CH]OB(O)O + [H]", "bond_dissociation_enthalpy_kj_per_mol": 402.4}
{"substituent": "phenyl", "molecule": "OB(O)OCc1ccccc1", "product": "OB(O)O[CH]c1ccccc1 + [H]", "bond_dissociation_enthalpy_kj_per_mol": 350.8}
{"substituent": "4-(trifluoromethyl)phenyl", "molecule": "OB(O)OCc1ccc(C(F)(F)F)cc1", "product": "OB(O)O[CH]c1ccc(C(F)(F)F)cc1 + [H]", "bond_dissociation_enthalpy_kj_per_mol": 348.8}
{"substituent": "allyl", "molecule": "C=CCCOB(O)O", "product": "C=CC[CH]OB(O)O + [H]", "bond_dissociation_enthalpy_kj_per_mol": 405.7}
{"substituent": "2-thienyl", "molecule": "OB(O)OCc1cccs1", "product": "OB(O)O[CH]c1cccs1 + [H]", "bond_dissociation_enthalpy_kj_per_mol": 344.8}
{"substituent": "methyl", "molecule": "CCOB(O)O", "product": "C[CH]OB(O)O + [H]", "bond_dissociation_enthalpy_kj_per_mol": 403.2}
{"substituent": "4-pyridyl", "molecule": "OB(O)OCc1ccncc1", "product": "OB(O)O[CH]c1ccncc1 + [H]", "bond_dissociation_enthalpy_kj_per_mol": 350.5}
{"substituent": "aminomethyl", "molecule": "NCCOB(O)O", "product": "NC[CH]OB(O)O + [H]", "bond_dissociation_enthalpy_kj_per_mol": 405.9}
{"substituent": "2-hydroxyethyl", "molecule": "OCCCOB(O)O", "product": "OCC[CH]OB(O)O + [H]", "bond_dissociation_enthalpy_kj_per_mol": 404.9}
{"substituent": "chloromethyl", "molecule": "OB(O)OCCCl", "product": "OB(O)O[CH]CCl + [H]", "bond_dissociation_enthalpy_kj_per_mol": 395.9}
{"substituent": "4-methylphenyl", "molecule": "Cc1ccc(COB(O)O)cc1", "product": "Cc1ccc([CH]OB(O)O)cc1 + [H]", "bond_dissociation_enthalpy_kj_per_mol": 351.0}
{"substituent": "cyclobutyl", "molecule": "OB(O)OCC1CCC1", "product": "OB(O)O[CH]C1CCC1 + [H]", "bond_dissociation_enthalpy_kj_per_mol": 398.6}
{"substituent": "methylsulfonyl", "molecule": "CS(=O)(=O)COB(O)O", "product": "CS(=O)(=O)[CH]OB(O)O + [H]", "bond_dissociation_enthalpy_kj_per_mol": 405.8}
{"substituent": "benzyl", "molecule": "OB(O)OCCc1ccccc1", "product": "OB(O)O[CH]Cc1ccccc1 + [H]", "bond_dissociation_enthalpy_kj_per_mol": 407.4}
{"substituent": "cyanomethyl", "molecule": "N#CCCOB(O)O", "product": "N#CC[CH]OB(O)O + [H]", "bond_dissociation_enthalpy_kj_per_mol": 406.7}
{"substituent": "chloro", "molecule": "OB(O)OCCl", "product": "OB(O)O[CH]Cl + [H]", "bond_dissociation_enthalpy_kj_per_mol": 406.8}
{"substituent": "fluoromethyl", "molecule": "OB(O)OCCF", "product": "OB(O)O[CH]CF + [H]", "bond_dissociation_enthalpy_kj_per_mol": 400.8}
{"substituent": "propynyl", "molecule": "CC#CCOB(O)O", "product": "CC#C[CH]OB(O)O + [H]", "bond_dissociation_enthalpy_kj_per_mol": 358.8}
{"substituent": "acetyl", "molecule": "CC(=O)COB(O)O", "product": "CC(=O)[CH]OB(O)O + [H]", "bond_dissociation_enthalpy_kj_per_mol": 354.8}
{"substituent": "difluoromethyl", "molecule": "OB(O)OCC(F)F", "product": "OB(O)O[CH]C(F)F + [H]", "bond_dissociation_enthalpy_kj_per_mol": 408.3}
{"substituent": "nitro", "molecule": "O=[N+]([O-])COB(O)O", "product": "O=[N+]([O-])[CH]OB(O)O + [H]", "bond_dissociation_enthalpy_kj_per_mol": 399.4}
{"substituent": "ethynyl", "molecule": "C#CCOB(O)O", "product": "C#C[CH]OB(O)O + [H]", "bond_dissociation_enthalpy_kj_per_mol": 364.5}
{"substituent": "4-cyanophenyl", "molecule": "N#Cc1ccc(COB(O)O)cc1", "product": "N#Cc1ccc([CH]OB(O)O)cc1 + [H]", "bond_dissociation_enthalpy_kj_per_mol": 345.0}
{"substituent": "4-aminophenyl", "molecule": "Nc1ccc(COB(O)O)cc1", "product": "Nc1ccc([CH]OB(O)O)cc1 + [H]", "bond_dissociation_enthalpy_kj_per_mol": 353.1}
{"substituent": "4-chlorophenyl", "molecule": "OB(O)OCc1ccc(Cl)cc1", "product": "OB(O)O[CH]c1ccc(Cl)cc1 + [H]", "bond_dissociation_enthalpy_kj_per_mol": 350.8}
{"substituent": "propargyl", "molecule": "C#CCCOB(O)O", "product": "C#CC[CH]OB(O)O + [H]", "bond_dissociation_enthalpy_kj_per_mol": 408.7}
{"substituent": "H", "molecule": "COB(O)O", "product": "[CH2]OB(O)O + [H]", "bond_dissociation_enthalpy_kj_per_mol": 408.5}
{"substituent": "4-nitrophenyl", "molecule": "O=[N+]([O-])c1ccc(COB(O)O)cc1", "product": "O=[N+]([O-])c1ccc([CH]OB(O)O)cc1 + [H]", "bond_dissociation_enthalpy_kj_per_mol": 343.6}
{"substituent": "methoxymethyl", "molecule": "COCCOB(O)O", "product": "COC[CH]OB(O)O + [H]", "bond_dissociation_enthalpy_kj_per_mol": 402.2}
{"substituent": "trimethylsilyl", "molecule": "C[Si](C)(C)COB(O)O", "product": "C[Si](C)(C)[CH]OB(O)O + [H]", "bond_dissociation_enthalpy_kj_per_mol": 384.6}
{"substituent": "amino", "molecule": "NCOB(O)O", "product": "N[CH]OB(O)O + [H]", "bond_dissociation_enthalpy_kj_per_mol": 403.9}
{"substituent": "oxiranyl", "molecule": "OB(O)OCC1CO1", "product": "OB(O)O[CH]C1CO1 + [H]", "bond_dissociation_enthalpy_kj_per_mol": 396.8}
{"substituent": "mercapto", "molecule": "OB(O)OCS", "product": "OB(O)O[CH]S + [H]", "bond_dissociation_enthalpy_kj_per_mol": 398.8}
{"substituent": "hydroxymethyl", "molecule": "OCCOB(O)O", "product": "OC[CH]OB(O)O + [H]", "bond_dissociation_enthalpy_kj_per_mol": 408.5}
{"substituent": "2-furyl", "molecule": "OB(O)OCc1ccco1", "product": "OB(O)O[CH]c1ccco1 + [H]", "bond_dissociation_enthalpy_kj_per_mol": 348.9}

{"substituent": "acetoxy", "molecule": "COC(=O)CNC(=O)NCOC(C)=O", "product": "COC(=O)C[NH] + CC(=O)OCN[C]=O", "bond_dissociation_enthalpy_kj_per_mol": 402.2}
{"substituent": "cyclopropyl", "molecule": "COC(=O)CNC(=O)NCC1CC1", "product": "COC(=O)C[NH] + O=[C]NCC1CC1", "bond_dissociation_enthalpy_kj_per_mol": 394.4}
{"substituent": "methylthio", "molecule": "COC(=O)CNC(=O)NCSC", "product": "COC(=O)C[NH] + CSCN[C]=O", "bond_dissociation_enthalpy_kj_per_mol": 398.4}
{"substituent": "methyl", "molecule": "CCNC(=O)NCC(=O)OC", "product": "CCN[C]=O + COC(=O)C[NH]", "bond_dissociation_enthalpy_kj_per_mol": 394.5}
{"substituent": "vinyl", "molecule": "C=CCNC(=O)NCC(=O)OC", "product": "C=CCN[C]=O + COC(=O)C[NH]", "bond_dissociation_enthalpy_kj_per_mol": 393.7}
{"substituent": "hydroxy", "molecule": "COC(=O)CNC(=O)NCO", "product": "COC(=O)C[NH] + O=[C]NCO", "bond_dissociation_enthalpy_kj_per_mol": 405.8}
{"substituent": "methoxy", "molecule": "COCNC(=O)NCC(=O)OC", "product": "COCN[C]=O + COC(=O)C[NH]", "bond_dissociation_enthalpy_kj_per_mol": 397.3}
{"substituent": "chloro", "molecule": "COC(=O)CNC(=O)NCCl", "product": "COC(=O)C[NH] + O=[C]NCCl", "bond_dissociation_enthalpy_kj_per_mol": 405.4}
{"substituent": "mercapto", "molecule": "COC(=O)CNC(=O)NCS", "product": "COC(=O)C[NH] + O=[C]NCS", "bond_dissociation_enthalpy_kj_per_mol": 401.0}
{"substituent": "ethynyl", "molecule": "C#CCNC(=O)NCC(=O)OC", "product": "C#CCN[C]=O + COC(=O)C[NH]", "bond_dissociation_enthalpy_kj_per_mol": 396.1}
{"substituent": "trifluoromethyl", "molecule": "COC(=O)CNC(=O)NCC(F)(F)F", "product": "COC(=O)C[NH] + O=[C]NCC(F)(F)F", "bond_dissociation_enthalpy_kj_per_mol": 401.4}
{"substituent": "dimethylamino", "molecule": "COC(=O)CNC(=O)NCN(C)C", "product": "COC(=O)C[NH] + CN(C)CN[C]=O", "bond_dissociation_enthalpy_kj_per_mol": 400.0}
{"substituent": "H", "molecule": "CNC(=O)NCC(=O)OC", "product": "CN[C]=O + COC(=O)C[NH]", "bond_dissociation_enthalpy_kj_per_mol": 394.0}
{"substituent": "amino", "molecule": "COC(=O)CNC(=O)NCN", "product": "COC(=O)C[NH] + NCN[C]=O", "bond_dissociation_enthalpy_kj_per_mol": 396.7}
{"substituent": "nitro", "molecule": "COC(=O)CNC(=O)NC[N+](=O)[O-]", "product": "COC(=O)C[NH] + O=[C]NC[N+](=O)[O-]", "bond_dissociation_enthalpy_kj_per_mol": 412.8}
{"substituent": "methylsulfonyl", "molecule": "COC(=O)CNC(=O)NCS(C)(=O)=O", "product": "COC(=O)C[NH] + CS(=O)(=O)CN[C]=O", "bond_dissociation_enthalpy_kj_per_mol": 405.1}
{"substituent": "tert-butyl", "molecule": "COC(=O)CNC(=O)NCC(C)(C)C", "product": "COC(=O)C[NH] + CC(C)(C)CN[C]=O", "bond_dissociation_enthalpy_kj_per_mol": 394.0}
{"substituent": "cyano", "molecule": "COC(=O)CNC(=O)NCC#N", "product": "COC(=O)C[NH] + N#CCN[C]=O", "bond_dissociation_enthalpy_kj_per_mol": 404.1}
{"substituent": "acetamido", "molecule": "COC(=O)CNC(=O)NCNC(C)=O", "product": "COC(=O)C[NH] + CC(=O)NCN[C]=O", "bond_dissociation_enthalpy_kj_per_mol": 403.1}
{"substituent": "phenyl", "molecule": "COC(=O)CNC(=O)NCc1ccccc1", "product": "COC(=O)C[NH] + O=[C]NCc1ccccc1", "bond_dissociation_enthalpy_kj_per_mol": 396.6}
{"substituent": "methoxycarbonyl", "molecule": "COC(=O)CNC(=O)NCC(=O)OC", "product": "COC(=O)C[NH] + COC(=O)CN[C]=O", "bond_dissociation_enthalpy_kj_per_mol": 397.7}
{"substituent": "formyl", "molecule": "COC(=O)CNC(=O)NCC=O", "product": "COC(=O)C[NH] + O=[C]NCC=O", "bond_dissociation_enthalpy_kj_per_mol": 397.7}
{"substituent": "bromo", "molecule": "COC(=O)CNC(=O)NCBr", "product": "COC(=O)C[NH] + O=[C]NCBr", "bond_dissociation_enthalpy_kj_per_mol": 406.4}
{"substituent": "isopropyl", "molecule": "COC(=O)CNC(=O)NCC(C)C", "product": "COC(=O)C[NH] + CC(C)CN[C]=O", "bond_dissociation_enthalpy_kj_per_mol": 392.9}
{"substituent": "aminomethyl", "molecule": "COC(=O)CNC(=O)NCCN", "product": "COC(=O)C[NH] + NCCN[C]=O", "bond_dissociation_enthalpy_kj_per_mol": 393.6}
{"substituent": "carbamoyl", "molecule": "COC(=O)CNC(=O)NCC(N)=O", "product": "COC(=O)C[NH] + NC(=O)CN[C]=O", "bond_dissociation_enthalpy_kj_per_mol": 401.5}
{"substituent": "acetyl", "molecule": "COC(=O)CNC(=O)NCC(C)=O", "product": "COC(=O)C[NH] + CC(=O)CN[C]=O", "bond_dissociation_enthalpy_kj_per_mol": 397.7}
{"substituent": "hydroxymethyl", "molecule": "COC(=O)CNC(=O)NCCO", "product": "COC(=O)C[NH] + O=[C]NCCO", "bond_dissociation_enthalpy_kj_per_mol": 394.3}
{"substituent": "benzyl", "molecule": "COC(=O)CNC(=O)NCCc1ccccc1", "product": "COC(=O)C[NH] + O=[C]NCCc1ccccc1", "bond_dissociation_enthalpy_kj_per_mol": 397.5}
{"substituent": "fluoro", "molecule": "COC(=O)CNC(=O)NCF", "product": "COC(=O)C[NH] + O=[C]NCF", "bond_dissociation_enthalpy_kj_per_mol": 402.6}
{"substituent": "ethyl", "molecule": "CCCNC(=O)NCC(=O)OC", "product": "CCCN[C]=O + COC(=O)C[NH]", "bond_dissociation_enthalpy_kj_per_mol": 393.6}
{"substituent": "carboxy", "molecule": "COC(=O)CNC(=O)NCC(=O)O", "product": "COC(=O)C[NH] + O=[C]NCC(=O)O", "bond_dissociation_enthalpy_kj_per_mol": 397.7}